# Computed proton affinities (gas phase, 298.15 K, ±0.5 kcal/mol)

## CN(C)CC(N=O)P(C)C

| ion formed | atom | proton affinity (kcal/mol) |
| --- | --- | --- |
| C[NH+](C)CC(N=O)P(C)C | N | 230.3 |
| CN(C)CC(N=O)[PH+](C)C | P | 226.7 |

## CC(CCN)ON=O

| ion formed | atom | proton affinity (kcal/mol) |
| --- | --- | --- |
| CC(CC[NH3+])ON=O | N | 224.0 |

## CC#CC=CC(=O)OCC

| ion formed | atom | proton affinity (kcal/mol) |
| --- | --- | --- |
| CC#CC=CC(=[OH+])OCC | O | 211.5 |
| CC#CC=CC(=O)[OH+]CC | O | 186.0 |

## CC(C)c1cnc(C=O)cn1

| ion formed | atom | proton affinity (kcal/mol) |
| --- | --- | --- |
| CC(C)c1c[nH+]c(C=O)cn1 | N | 211.8 |
| CC(C)c1cnc(C=O)c[nH+]1 | N | 211.6 |
| CC(C)c1cnc(C=[OH+])cn1 | O | 199.3 |

## C=C(O)Cc1ccncc1

| ion formed | atom | proton affinity (kcal/mol) |
| --- | --- | --- |
| C=C(O)Cc1cc[nH+]cc1 | N | 228.0 |
| C=C([OH2+])Cc1ccncc1 | O | 180.6 |

## c1nnc(CCc2cc(NCc3nnns3)cs2)[nH]1

| ion formed | atom | proton affinity (kcal/mol) |
| --- | --- | --- |
| c1[nH]c(CCc2cc(NCc3nnns3)cs2)n[nH+]1 | N | 237.9 |
| c1n[nH+]c(CCc2cc(NCc3nnns3)cs2)[nH]1 | N | 237.4 |
| c1nnc(CCc2cc(NCc3nn[nH+]s3)cs2)[nH]1 | N | 222.9 |
| c1nnc(CCc2cc([NH2+]Cc3nnns3)cs2)[nH]1 | N | 219.1 |

## CCc1cn[nH]n1

| ion formed | atom | proton affinity (kcal/mol) |
| --- | --- | --- |
| CCc1cn[nH][nH+]1 | N | 205.1 |
| CCc1c[nH+][nH]n1 | N | 202.9 |

## CC(C)C1CCN(C(C)(C)C)CC1

| ion formed | atom | proton affinity (kcal/mol) |
| --- | --- | --- |
| CC(C)C1CC[NH+](C(C)(C)C)CC1 | N | 239.3 |